**Bonds broken and formed (calculated, gas phase, 298.15 K, bond dissociation enthalpies in kJ/mol, from a machine-learned potential, ±2 kJ/mol)**

CN(CC#N)[N+](=O)[O-] + methane, C → acetonitrile, CC#N + CN(C)[N+](=O)[O-]: ΔH -11.5 kJ/mol
  broken: C-C in CN(CC#N)[N+](=O)[O-] 451.7, C-H in methane, C 438.0
  formed: C-C in acetonitrile, CC#N 511.7, C-H in CN(C)[N+](=O)[O-] 389.5